Bonds broken and formed (calculated, gas phase, 298.15 K, bond dissociation enthalpies in kJ/mol, from a machine-learned potential, ±2 kJ/mol)

CC1CCC(CN)CC1 + O (water) -> NCO + CC1CCCCC1 (methylcyclohexane): ΔH 36 kJ/mol
  broken: C-C in CC1CCC(CN)CC1 341, O-H in O (water) 496
  formed: C-O in NCO 387, C-H in CC1CCCCC1 (methylcyclohexane) 414